## Conformers, calculated (isolated molecules, atoms numbered as in the SMILES, hydrogens last, ±0.1 kcal/mol)

### CC(=O)CC(=O)/C=C/[C@@H](O)CN

conformer	shape	ΔE (kcal/mol)
1	C1-C2-C4-C5 -81°; C2-C4-C5-O6 95°; C4-C5-C7-C8 -178°; C7-C8-C9-O10 -5°; C8-C9-O10-H21 159°; hydrogen bond O10-H···N12 2.15 Å	0.00
2	C1-C2-C4-C5 -73°; C2-C4-C5-O6 5°; C4-C5-C7-C8 -179°; C7-C8-C9-O10 -2°; C8-C9-O10-H21 160°; hydrogen bond O10-H···N12 2.15 Å	0.09
3	C1-C2-C4-C5 76°; C2-C4-C5-O6 -5°; C4-C5-C7-C8 -3°; C7-C8-C9-O10 -6°; C8-C9-O10-H21 88°; hydrogen bond O10-H···N12 2.13 Å	0.57
4	C1-C2-C4-C5 74°; C2-C4-C5-O6 -3°; C4-C5-C7-C8 -1°; C7-C8-C9-O10 -5°; C8-C9-O10-H21 160°; hydrogen bond O10-H···N12 2.15 Å	0.65
5	C1-C2-C4-C5 -74°; C2-C4-C5-O6 4°; C4-C5-C7-C8 2°; C7-C8-C9-O10 -2°; C8-C9-O10-H21 161°; hydrogen bond O10-H···N12 2.16 Å	0.80

### CC(=O)CC(=O)/C=C\[C@@H](O)CN

conformer	shape	ΔE (kcal/mol)
1	C1-C2-C4-C5 80°; C2-C4-C5-O6 -111°; C4-C5-C7-C8 -169°; C7-C8-C9-O10 158°; C8-C9-O10-H21 160°; hydrogen bond O10-H···N12 2.17 Å	0.00
2	C1-C2-C4-C5 60°; C2-C4-C5-O6 -113°; C4-C5-C7-C8 -164°; C7-C8-C9-O10 156°; C8-C9-O10-H21 160°; hydrogen bond O10-H···N12 2.17 Å	0.21
3	C1-C2-C4-C5 75°; C2-C4-C5-O6 -4°; C4-C5-C7-C8 -166°; C7-C8-C9-O10 156°; C8-C9-O10-H21 160°; hydrogen bond O10-H···N12 2.16 Å	0.47
4	C1-C2-C4-C5 71°; C2-C4-C5-O6 -75°; C4-C5-C7-C8 -33°; C7-C8-C9-O10 157°; C8-C9-O10-H21 162°; hydrogen bond O10-H···N12 2.20 Å	0.82
5	C1-C2-C4-C5 163°; C2-C4-C5-O6 -111°; C4-C5-C7-C8 -171°; C7-C8-C9-O10 158°; C8-C9-O10-H21 161°; hydrogen bond O10-H···N12 2.18 Å	1.26

### CC(=O)CC(=O)/C=C\[C@@H](O)Cl

conformer	shape	ΔE (kcal/mol)
1	C1-C2-C4-C5 84°; C2-C4-C5-O6 -106°; C4-C5-C7-C8 -179°; C7-C8-C9-O10 -28°; C8-C9-O10-H20 46°; hydrogen bond O10-H···O6 1.70 Å	0.00
2	C1-C2-C4-C5 84°; C2-C4-C5-O6 -102°; C4-C5-C7-C8 178°; C7-C8-C9-O10 -25°; C8-C9-O10-H20 45°; hydrogen bond O10-H···O6 1.71 Å	0.01
3	C1-C2-C4-C5 -90°; C2-C4-C5-O6 103°; C4-C5-C7-C8 -166°; C7-C8-C9-O10 -41°; C8-C9-O10-H20 48°; hydrogen bond O10-H···O6 1.71 Å	0.10
4	C1-C2-C4-C5 -85°; C2-C4-C5-O6 105°; C4-C5-C7-C8 -176°; C7-C8-C9-O10 -33°; C8-C9-O10-H20 46°; hydrogen bond O10-H···O6 1.70 Å	0.11
5	C1-C2-C4-C5 -75°; C2-C4-C5-O6 3°; C4-C5-C7-C8 -169°; C7-C8-C9-O10 -38°; C8-C9-O10-H20 47°; hydrogen bond O10-H···O6 1.71 Å	0.89